Electron affinities of radicals (computed, gas phase, 298.15 K, from a machine-learned potential, ±2 kJ/mol)

{"radical": "CC(C)(C)CC=CCP([O])(=O)O", "anion": "CC(C)(C)CC=CCP(=O)([O-])O", "electron_affinity_kj_per_mol": 416}
{"radical": "CC(C)CC=C[CH]C(=O)N=[N+]=[N-]", "anion": "CC(C)CC=C[CH-]C(=O)N=[N+]=[N-]", "electron_affinity_kj_per_mol": 215}
{"radical": "CC(C)CC=C[CH]C(N)=O", "anion": "CC(C)CC=C[CH-]C(N)=O", "electron_affinity_kj_per_mol": 138}
{"radical": "CC(C)CC=CCC([NH])=O", "anion": "CC(C)CC=CCC([NH-])=O", "electron_affinity_kj_per_mol": 285}